## Tautomers (calculated, gas phase, 298.15 K, ±1.4 to 3 kJ/mol)

tautomer A: tautomer B; ΔH (A to B) (kJ/mol); ΔG (A to B) (kJ/mol); B at equilibrium (%)
- C=C(O)c1ccc(CO)cc1: CC(=O)c1ccc(CO)cc1; -52; -53; >99
- O=c1[nH]c(F)cs1: Oc1nc(F)cs1; 17; 18; <1
- C=CCC(O)N=O: C=CCC(=O)NO; -102; -102; >99
- C=CCC(O)=NO: C=CCC(=O)NO; -7; -6; 93
- C=CC=C(O)NO: C=CCC(=O)NO; -72; -73; >99
- OC(Cc1ccc(Cl)cc1)=NCOC(F)(F)F: O=C(Cc1ccc(Cl)cc1)NCOC(F)(F)F; -56; -59; >99
- OC(=Cc1ccc(Cl)cc1)NCOC(F)(F)F: O=C(Cc1ccc(Cl)cc1)NCOC(F)(F)F; -79; -80; >99
- C=C(O)NC(O)(CC)OC: CCC(O)(NC(C)=O)OC; -105; -110; >99
- CCC(O)(N=C(C)O)OC: CCC(O)(NC(C)=O)OC; -44; -47; >99
- CC(=O)Oc1ccn[nH]1: CC(=O)Oc1cc[nH]n1; -3; -4; 81
- C=C(O)Oc1cc[nH]n1: CC(=O)Oc1cc[nH]n1; -97; -100; >99